Spiral of single atoms of H, O and Si, Si10H8O10, calculated

Start (Å):
Si -0.36 0.91 -0.01
O -1.38 0.01 0.03
Si 0.18 -2.05 -0.04
O 1.45 -1.84 -0.08
H 2.54 -0.78 0.06
Si 2.73 0.71 0.17
O 2.42 1.90 0.08
H 1.22 2.94 -0.07
Si -0.02 3.32 0.10
O -1.34 3.38 0.04
H -2.59 2.59 -0.02
Si -3.62 1.71 0.12
O -4.02 0.35 -0.06
H -4.10 -1.06 -0.02
Si -3.70 -2.46 -0.02
O -2.74 -3.58 -0.05
H -1.46 -4.32 0.08
Si -0.17 -4.68 -0.03
O 1.11 -4.87 0.05
H 2.52 -4.38 -0.01
Si 3.61 -3.48 -0.02
O 4.65 -2.48 0.04
H 5.29 -1.26 -0.06
Si 5.35 0.29 0.03
O 5.37 1.70 -0.01
H 4.82 3.00 0.01
Si 4.08 4.04 -0.00
O 3.01 5.01 -0.02

Relaxed: Si5H5O5 and Si5H3O5
Energy released: 1085 kcal/mol, ±2%

Relaxed positions (Å):
Si -1.76 -1.18 0.04
O -2.72 -2.50 -0.20
Si 0.15 -2.50 -0.33
O 1.69 -1.86 -0.35
H 2.70 1.07 -0.52
Si 3.96 1.72 -0.11
O 3.70 3.33 0.13
H 0.25 1.25 0.02
Si -0.10 2.60 -0.46
O -1.41 3.14 0.32
H -0.35 2.60 -1.90
Si -2.75 3.29 1.26
O -3.29 1.75 1.42
H -2.83 1.01 1.00
Si -4.19 -3.27 -0.43
O -3.85 -4.79 0.04
H -2.95 -5.04 0.29
Si -0.22 -4.81 0.22
O 1.28 -5.49 0.29
H 2.08 -4.98 0.11
Si 3.14 -2.63 -0.31
O 4.15 -1.36 -0.47
H 5.10 -1.53 -0.45
Si 6.17 1.02 -0.06
O 6.88 2.48 0.31
H 6.33 3.26 0.41
Si 2.49 4.46 0.16
O 1.16 3.58 -0.16

Heated to 2200 K, 1.5 ps at each temperature: Si10H8O10

---

Table of single atoms of Be and O, Be11O11

Start (Å):
O -3.16 -2.05 -0.04
Be -1.65 -2.14 0.04
O -0.11 -2.07 0.02
Be 1.38 -2.14 -0.05
O 2.98 -2.13 0.00
Be 3.25 -0.94 -0.02
O 3.30 0.58 -0.07
Be 3.26 2.13 0.00
O 1.76 2.24 0.03
Be 0.07 2.12 0.15
O -1.32 2.22 -0.02
Be -2.93 2.18 0.06
O -3.28 0.82 0.03
Be -3.30 -0.60 -0.12
O -3.22 -2.04 -1.60
Be -3.26 -2.13 -3.28
O -3.23 2.23 -1.62
Be -3.21 2.10 -3.24
O 3.17 -2.14 -1.58
Be 3.21 -2.14 -3.25
O 3.21 2.17 -1.59
Be 3.23 2.17 -3.20

Relaxed: Be11O11
Energy released: 34.5 eV, ±2%

Relaxed positions (Å):
O -1.66 -1.32 -0.29
Be -0.78 -2.48 -0.37
O 0.52 -3.03 -0.50
Be 1.41 -1.85 -0.59
O 2.90 -1.48 -0.82
Be 2.33 0.07 -0.74
O 3.11 1.29 -0.90
Be 4.47 1.57 -1.19
O 0.86 -0.34 -0.49
Be -0.58 -0.03 -0.38
O -1.62 1.08 -0.37
Be -2.93 1.76 -0.51
O -3.98 0.50 -0.51
Be -2.65 -0.19 -0.35
O -6.35 1.38 -1.74
Be -7.57 1.29 -2.40
O -4.13 2.71 -0.57
Be -5.08 1.45 -1.05
O 5.66 -1.47 -1.42
Be 4.29 -1.70 -1.11
O 5.87 1.32 -1.49
Be 6.06 -0.09 -1.51